Tautomers, computed (isolated molecules, 298.15 K, machine-learned potential, ±2 kJ/mol):

tautomer A: tautomer B; ΔH (A to B) (kJ/mol); ΔG (A to B) (kJ/mol)
- C#CC(C=C)OC(O)=CCC(=C)O: C#CC(C=C)OC(=O)CCC(C)=O; -155; -159
- C#CC(C=C)OC(=O)CC=C(C)O: C#CC(C=C)OC(=O)CCC(C)=O; -39; -43
- C#CC(C=C)OC(=O)CCC(=C)O: C#CC(C=C)OC(=O)CCC(C)=O; -50; -54
- C#CC(C=C)OC(O)=CCC(C)=O: C#CC(C=C)OC(=O)CCC(C)=O; -98; -100
- C#CC(C=C)OC(O)=CS: C#CC(C=C)OC(=O)CS; -105; -102
- C#CC(C=C)OC(O)C=S: C#CC(C=C)OC(=O)CS; -108; -109
- C#CC(C=C)OC(=C)O: C#CC(C=C)OC(C)=O; -113; -115
- C#CC=C(O)OC(C#CC)C=C: C#CCC(=O)OC(C#CC)C=C; -72; -73
- C#CC=C(O)OC(C=C)c1ccc(C#N)cc1: C#CCC(=O)OC(C=C)c1ccc(C#N)cc1; -73; -74
- C#CC=C(O)OCC=C: C#CCC(=O)OCC=C; -70; -73